Conformers, computed (gas phase, atoms numbered as in the SMILES, hydrogens last, ±0.1 kcal/mol):

CP(C)N[C@H](C#N)C(=O)O

| conformer | shape | relative energy (kcal/mol) |
| --- | --- | --- |
| 1 | C1-P2-N4-C5 -161°; P2-N4-C5-C6 -68°; N4-C5-C8-O9 20°; C5-C8-O10-H19 -177° | 0.00 |
| 2 | C1-P2-N4-C5 153°; P2-N4-C5-C6 -152°; N4-C5-C8-O9 7°; C5-C8-O10-H19 -179° | 0.20 |
| 3 | C1-P2-N4-C5 65°; P2-N4-C5-C6 -150°; N4-C5-C8-O9 16°; C5-C8-O10-H19 -177° | 0.74 |
| 4 | C1-P2-N4-C5 -48°; P2-N4-C5-C6 -93°; N4-C5-C8-O9 7°; C5-C8-O10-H19 -178° | 0.89 |
| 5 | C1-P2-N4-C5 -163°; P2-N4-C5-C6 -76°; N4-C5-C8-O9 -131°; C5-C8-O10-H19 180° | 1.21 |

c1ccc2c3c(cc(OC[C@H]4COCO4)c2c1)CCCN3

| conformer | shape | relative energy (kcal/mol) |
| --- | --- | --- |
| 1 | C7-C8-O9-C10 1°; C8-O9-C10-C11 -179°; O9-C10-C11-C12 72° | 0.00 |
| 2 | C7-C8-O9-C10 0°; C8-O9-C10-C11 180°; O9-C10-C11-C12 63° | 0.65 |
| 3 | C7-C8-O9-C10 3°; C8-O9-C10-C11 179°; O9-C10-C11-C12 -52° | 0.77 |
| 4 | C7-C8-O9-C10 -1°; C8-O9-C10-C11 -175°; O9-C10-C11-C12 -52° | 0.77 |
| 5 | C7-C8-O9-C10 -1°; C8-O9-C10-C11 -180°; O9-C10-C11-C12 173° | 1.76 |

Nc1ccc([C@H](N)Cc2ccncc2)cc1

| conformer | shape | relative energy (kcal/mol) |
| --- | --- | --- |
| 1 | H17-N1-C2-C3 -156°; C4-C5-C6-N7 -140°; C5-C6-N7-H22 58°; C5-C6-C8-C9 -63°; C6-C8-C9-C10 -88° | 0.00 |
| 2 | H17-N1-C2-C3 -28°; C4-C5-C6-N7 44°; C5-C6-N7-H22 57°; C5-C6-C8-C9 -63°; C6-C8-C9-C10 89° | 0.01 |
| 3 | H17-N1-C2-C3 156°; C4-C5-C6-N7 -138°; C5-C6-N7-H22 57°; C5-C6-C8-C9 -177°; C6-C8-C9-C10 -95° | 0.05 |
| 4 | H17-N1-C2-C3 -157°; C4-C5-C6-N7 -131°; C5-C6-N7-H22 -65°; C5-C6-C8-C9 -60°; C6-C8-C9-C10 92° | 0.92 |
| 5 | H17-N1-C2-C3 -154°; C4-C5-C6-N7 34°; C5-C6-N7-H22 172°; C5-C6-C8-C9 54°; C6-C8-C9-C10 84° | 1.02 |

CC(=O)c1c[nH]c2cc(N(C)C)ccc12

| conformer | shape | relative energy (kcal/mol) |
| --- | --- | --- |
| 1 | C1-C2-C4-C5 1°; C8-C9-N10-C11 13° | 0.00 |
| 2 | C1-C2-C4-C5 -1°; C8-C9-N10-C11 175° | 0.78 |
| 3 | C1-C2-C4-C5 180°; C8-C9-N10-C11 -2° | 0.81 |
| 4 | C1-C2-C4-C5 179°; C8-C9-N10-C11 -158° | 0.92 |
| 5 | C1-C2-C4-C5 -180°; C8-C9-N10-C11 -176° | 1.66 |

O=C(Nc1cc(B(O)O)c2n[nH]cc2c1)c1nccn1C(F)(F)F

| conformer | shape | relative energy (kcal/mol) |
| --- | --- | --- |
| 1 | O1-C2-N3-C4 -1°; C2-N3-C4-C5 -177°; C5-C6-B7-O8 0°; C6-B7-O8-H27 180°; C6-B7-O9-H28 0°; hydrogen bond N3-H···N17 2.19 Å; hydrogen bond O9-H···N11 2.01 Å | 0.00 |
| 2 | O1-C2-N3-C4 0°; C2-N3-C4-C5 -7°; C5-C6-B7-O8 -179°; C6-B7-O8-H27 0°; C6-B7-O9-H28 180°; hydrogen bond N3-H···N17 2.17 Å; hydrogen bond O8-H···N11 2.01 Å | 2.73 |
| 3 | O1-C2-N3-C4 -2°; C2-N3-C4-C5 -178°; C5-C6-B7-O8 177°; C6-B7-O8-H27 180°; C6-B7-O9-H28 180°; hydrogen bond N3-H···N17 2.19 Å | 10.25 |
| 4 | O1-C2-N3-C4 -3°; C2-N3-C4-C5 26°; C5-C6-B7-O8 14°; C6-B7-O8-H27 -177°; C6-B7-O9-H28 -180°; hydrogen bond N3-H···N17 2.19 Å | 12.64 |

C#C[C@H](O)c1cccc(CCO)c1

| conformer | shape | relative energy (kcal/mol) |
| --- | --- | --- |
| 1 | C2-C3-O4-H16 -65°; C2-C3-C5-C6 -168°; C8-C9-C10-C11 86°; C9-C10-C11-O12 64°; C10-C11-O12-H24 -59° | 0.00 |
| 2 | C2-C3-O4-H16 42°; C2-C3-C5-C6 -92°; C8-C9-C10-C11 83°; C9-C10-C11-O12 63°; C10-C11-O12-H24 -57° | 0.38 |
| 3 | C2-C3-O4-H16 42°; C2-C3-C5-C6 -93°; C8-C9-C10-C11 -97°; C9-C10-C11-O12 62°; C10-C11-O12-H24 -60° | 0.40 |
| 4 | C2-C3-O4-H16 -172°; C2-C3-C5-C6 -120°; C8-C9-C10-C11 -95°; C9-C10-C11-O12 62°; C10-C11-O12-H24 -58° | 1.01 |
| 5 | C2-C3-O4-H16 -65°; C2-C3-C5-C6 170°; C8-C9-C10-C11 88°; C9-C10-C11-O12 -179°; C10-C11-O12-H24 -179° | 1.03 |